## Bond dissociation enthalpy by substituent (computed, gas phase, 298.15 K, ±2 kJ/mol)

substituent: molecule; product; bond dissociation enthalpy (kJ/mol)
aminomethyl: NCCO[SiH2][N+](=O)[O-]; NCCO[SiH][N+](=O)[O-] + [H]; 369.2
nitro: O=[N+]([O-])CO[SiH2][N+](=O)[O-]; O=[N+]([O-])CO[SiH][N+](=O)[O-] + [H]; 387.8
bromo: O=[N+]([O-])[SiH2]OCBr; O=[N+]([O-])[SiH]OCBr + [H]; 391.1
H: CO[SiH2][N+](=O)[O-]; CO[SiH][N+](=O)[O-] + [H]; 392.2
difluoromethyl: O=[N+]([O-])[SiH2]OCC(F)F; O=[N+]([O-])[SiH]OCC(F)F + [H]; 394.4
phenoxy: O=[N+]([O-])[SiH2]OCOc1ccccc1; O=[N+]([O-])[SiH]OCOc1ccccc1 + [H]; 394.8
4-fluorophenyl: O=[N+]([O-])[SiH2]OCc1ccc(F)cc1; O=[N+]([O-])[SiH]OCc1ccc(F)cc1 + [H]; 396.7

ethynyl: C#CCC(C)(C)CO; C#C[CH]C(C)(C)CO + [H]; 373.6
phenyl: CC(C)(CO)Cc1ccccc1; CC(C)([CH]c1ccccc1)CO + [H]; 383.5
methylthio: CSCC(C)(C)CO; CS[CH]C(C)(C)CO + [H]; 388.0
cyano: CC(C)(CO)CC#N; CC(C)([CH]C#N)CO + [H]; 395.1
acetyl: CC(=O)CC(C)(C)CO; CC(=O)[CH]C(C)(C)CO + [H]; 396.2
dimethylamino: CN(C)CC(C)(C)CO; CN(C)[CH]C(C)(C)CO + [H]; 396.9
carboxy: CC(C)(CO)CC(=O)O; CC(C)([CH]C(=O)O)CO + [H]; 405.1
methyl: CCC(C)(C)CO; C[CH]C(C)(C)CO + [H]; 410.8
benzyl: CC(C)(CO)CCc1ccccc1; CC(C)([CH]Cc1ccccc1)CO + [H]; 411.4
hydroxymethyl: CC(C)(CO)CCO; CC(C)([CH]CO)CO + [H]; 414.8
methylsulfonyl: CC(C)(CO)CS(C)(=O)=O; CC(C)([CH]S(C)(=O)=O)CO + [H]; 419.7
acetoxy: CC(=O)OCC(C)(C)CO; CC(=O)O[CH]C(C)(C)CO + [H]; 423.0

H: c1ccc(CCOc2ccccc2)cc1; [c]1ccccc1OCCc1ccccc1 + [H]; 471.2
isopropyl: CC(C)c1cccc(OCCc2ccccc2)c1; CC(C)c1cc[c]c(OCCc2ccccc2)c1 + [H]; 472.1
methyl: Cc1cccc(OCCc2ccccc2)c1; Cc1cc[c]c(OCCc2ccccc2)c1 + [H]; 472.5
cyclopropyl: c1ccc(CCOc2cccc(C3CC3)c2)cc1; [c]1ccc(C2CC2)cc1OCCc1ccccc1 + [H]; 473.1
ethynyl: C#Cc1cccc(OCCc2ccccc2)c1; C#Cc1cc[c]c(OCCc2ccccc2)c1 + [H]; 473.4
mercapto: Sc1cccc(OCCc2ccccc2)c1; Sc1cc[c]c(OCCc2ccccc2)c1 + [H]; 474.3
bromo: Brc1cccc(OCCc2ccccc2)c1; Brc1cc[c]c(OCCc2ccccc2)c1 + [H]; 474.7
formyl: O=Cc1cccc(OCCc2ccccc2)c1; O=Cc1cc[c]c(OCCc2ccccc2)c1 + [H]; 475.0
dimethylamino: CN(C)c1cccc(OCCc2ccccc2)c1; CN(C)c1cc[c]c(OCCc2ccccc2)c1 + [H]; 475.0
nitro: O=[N+]([O-])c1cccc(OCCc2ccccc2)c1; O=[N+]([O-])c1cc[c]c(OCCc2ccccc2)c1 + [H]; 475.8
hydroxy: Oc1cccc(OCCc2ccccc2)c1; Oc1cc[c]c(OCCc2ccccc2)c1 + [H]; 476.1
carbamoyl: NC(=O)c1cccc(OCCc2ccccc2)c1; NC(=O)c1cc[c]c(OCCc2ccccc2)c1 + [H]; 477.2